# Computed vibrations (isolated molecules, harmonic)

## N[C@@H](Cl)CC(=O)O, C3H6ClNO2

Vibrational wavenumbers, cm⁻¹: 38, 103, 209, 308, 340, 384, 447, 515, 546, 594, 671, 725, 839, 866, 969, 991, 1152, 1163, 1220, 1273, 1297, 1333, 1437, 1446, 1463, 1664, 1816, 3061, 3135, 3142, 3525, 3626, 3764
Zero-point energy: 263.6 kJ/mol
Entropy at 298.15 K (vibrations below 60 cm^-1 counted as 60): 360.0 J/(mol K)
Rotational constants (GHz): 3.298, 1.487, 1.309

## N[C@@H](Cl)CC(F)(F)F, C3H5ClF3N

Vibrational wavenumbers, cm⁻¹: 49, 104, 152, 246, 298, 360, 367, 375, 474, 544, 557, 621, 724, 796, 862, 915, 992, 1101, 1170, 1207, 1246, 1275, 1302, 1353, 1400, 1455, 1478, 1676, 3087, 3141, 3155, 3534, 3630
Zero-point energy: 237.1 kJ/mol
Entropy at 298.15 K (vibrations below 60 cm^-1 counted as 60): 378.9 J/(mol K)
Rotational constants (GHz): 3.253, 0.897, 0.819

## N[C@@H](Cl)CCCO, C4H10ClNO

Vibrational wavenumbers, cm⁻¹: 54, 108, 195, 221, 282, 350, 379, 412, 468, 471, 662, 742, 792, 868, 913, 942, 963, 1061, 1064, 1125, 1170, 1174, 1243, 1265, 1283, 1334, 1379, 1393, 1410, 1438, 1474, 1487, 1491, 1513, 1668, 2982, 3031, 3031, 3079, 3092, 3106, 3124, 3508, 3595, 3655
Zero-point energy: 388.8 kJ/mol
Entropy at 298.15 K (vibrations below 60 cm^-1 counted as 60): 372.1 J/(mol K)
Rotational constants (GHz): 4.486, 1.082, 0.924

## N[C@@H](Cl)CCF, C3H7ClFN

Vibrational wavenumbers, cm⁻¹: 66, 134, 227, 313, 367, 375, 420, 548, 596, 820, 853, 895, 1037, 1072, 1110, 1179, 1209, 1248, 1280, 1328, 1381, 1430, 1450, 1468, 1522, 1675, 3047, 3076, 3101, 3136, 3146, 3527, 3619
Zero-point energy: 279.0 kJ/mol
Entropy at 298.15 K (vibrations below 60 cm^-1 counted as 60): 348.6 J/(mol K)
Rotational constants (GHz): 3.870, 1.839, 1.457

## N[C@@H](Cl)CF, C2H5ClFN

Vibrational wavenumbers, cm⁻¹: 118, 232, 341, 360, 400, 583, 688, 832, 916, 1040, 1070, 1167, 1226, 1290, 1299, 1421, 1443, 1504, 1670, 3075, 3125, 3145, 3534, 3627
Zero-point energy: 204.0 kJ/mol
Entropy at 298.15 K (vibrations below 60 cm^-1 counted as 60): 317.7 J/(mol K)
Rotational constants (GHz): 5.409, 2.984, 2.337

## NC[C@@H](Cl)C1CC1, C5H10ClN

Vibrational wavenumbers, cm⁻¹: 83, 129, 164, 217, 261, 289, 391, 435, 468, 680, 783, 836, 861, 885, 934, 965, 977, 1055, 1066, 1080, 1135, 1144, 1164, 1201, 1205, 1223, 1268, 1279, 1349, 1421, 1448, 1476, 1505, 1519, 1657, 2991, 3068, 3094, 3144, 3151, 3169, 3232, 3246, 3508, 3595
Zero-point energy: 387.3 kJ/mol
Entropy at 298.15 K (vibrations below 60 cm^-1 counted as 60): 367.3 J/(mol K)
Rotational constants (GHz): 3.057, 1.544, 1.102